Deprotonation enthalpies (computed, isolated molecules, 298.15 K, from a machine-learned potential, ±0.02 eV)

**O=C1CC(=O)N(C(=O)O)C(=O)N1**

{"ion_formed": "O=C(O)n1c(=O)[cH-]c(=O)[nH]c1=O", "atom": "C", "deprotonation_enthalpy_ev": 13.423}
{"ion_formed": "O=C1CC(=O)N(C(=O)O)C(=O)[N-]1", "atom": "N", "deprotonation_enthalpy_ev": 13.810}

**O=C1CC(=O)N(C(F)(F)F)C(=O)N1**

{"ion_formed": "O=c1[cH-]c(=O)n(C(F)(F)F)c(=O)[nH]1", "atom": "C", "deprotonation_enthalpy_ev": 13.806}
{"ion_formed": "O=C1CC(=O)N(C(F)(F)F)C(=O)[N-]1", "atom": "N", "deprotonation_enthalpy_ev": 14.110}

**O=C1CC(=O)N(C2CC2)C(=O)N1**

{"ion_formed": "O=c1[cH-]c(=O)n(C2CC2)c(=O)[nH]1", "atom": "C", "deprotonation_enthalpy_ev": 14.206}
{"ion_formed": "O=C1CC(=O)N(C2CC2)C(=O)[N-]1", "atom": "N", "deprotonation_enthalpy_ev": 14.563}

**O=C1CC(=O)N(CCl)C(=O)N1**

{"ion_formed": "O=c1[cH-]c(=O)n(CCl)c(=O)[nH]1", "atom": "C", "deprotonation_enthalpy_ev": 13.888}
{"ion_formed": "O=C1CC(=O)N(CCl)C(=O)[N-]1", "atom": "N", "deprotonation_enthalpy_ev": 14.300}